**Bond dissociation enthalpy by substituent (calculated, isolated molecules, 298.15 K, from a machine-learned potential, ±2 kJ/mol)**

{"substituent": "dimethylamino", "molecule": "CN(C)CC(N)CC#N", "product": "CN(C)[CH]C(N)CC#N + [H]", "bond_dissociation_enthalpy_kj_per_mol": 389}
{"substituent": "methylsulfonyl", "molecule": "CS(=O)(=O)CC(N)CC#N", "product": "CS(=O)(=O)[CH]C(N)CC#N + [H]", "bond_dissociation_enthalpy_kj_per_mol": 421}
{"substituent": "tert-butyl", "molecule": "CC(C)(C)CC(N)CC#N", "product": "CC(C)(C)[CH]C(N)CC#N + [H]", "bond_dissociation_enthalpy_kj_per_mol": 414}
{"substituent": "2-furyl", "molecule": "N#CCC(N)Cc1ccco1", "product": "N#CCC(N)[CH]c1ccco1 + [H]", "bond_dissociation_enthalpy_kj_per_mol": 362}
{"substituent": "formyl", "molecule": "N#CCC(N)CC=O", "product": "N#CCC(N)[CH]C=O + [H]", "bond_dissociation_enthalpy_kj_per_mol": 386}
{"substituent": "fluoro", "molecule": "N#CCC(N)CF", "product": "N#CCC(N)[CH]F + [H]", "bond_dissociation_enthalpy_kj_per_mol": 421}
{"substituent": "mercapto", "molecule": "N#CCC(N)CS", "product": "N#CCC(N)[CH]S + [H]", "bond_dissociation_enthalpy_kj_per_mol": 389}
{"substituent": "aminomethyl", "molecule": "N#CCC(N)CCN", "product": "N#CCC(N)[CH]CN + [H]", "bond_dissociation_enthalpy_kj_per_mol": 420}
{"substituent": "H", "molecule": "CC(N)CC#N", "product": "[CH2]C(N)CC#N + [H]", "bond_dissociation_enthalpy_kj_per_mol": 429}
{"substituent": "vinyl", "molecule": "C=CCC(N)CC#N", "product": "C=C[CH]C(N)CC#N + [H]", "bond_dissociation_enthalpy_kj_per_mol": 370}
{"substituent": "methylthio", "molecule": "CSCC(N)CC#N", "product": "CS[CH]C(N)CC#N + [H]", "bond_dissociation_enthalpy_kj_per_mol": 391}
{"substituent": "fluoromethyl", "molecule": "N#CCC(N)CCF", "product": "N#CCC(N)[CH]CF + [H]", "bond_dissociation_enthalpy_kj_per_mol": 424}
{"substituent": "cyclopropyl", "molecule": "N#CCC(N)CC1CC1", "product": "N#CCC(N)[CH]C1CC1 + [H]", "bond_dissociation_enthalpy_kj_per_mol": 408}
{"substituent": "isopropenyl", "molecule": "C=C(C)CC(N)CC#N", "product": "C=C(C)[CH]C(N)CC#N + [H]", "bond_dissociation_enthalpy_kj_per_mol": 369}

{"substituent": "benzyl", "molecule": "C=CCCCCCc1ccccc1", "product": "C=CC[CH]CCCc1ccccc1 + [H]", "bond_dissociation_enthalpy_kj_per_mol": 414}
{"substituent": "cyanomethyl", "molecule": "C=CCCCCCC#N", "product": "C=CC[CH]CCCC#N + [H]", "bond_dissociation_enthalpy_kj_per_mol": 416}
{"substituent": "formyl", "molecule": "C=CCCCCC=O", "product": "C=CC[CH]CCC=O + [H]", "bond_dissociation_enthalpy_kj_per_mol": 415}
{"substituent": "acetamido", "molecule": "C=CCCCCNC(C)=O", "product": "C=CC[CH]CCNC(C)=O + [H]", "bond_dissociation_enthalpy_kj_per_mol": 415}
{"substituent": "propargyl", "molecule": "C#CCCCCCC=C", "product": "C#CCCC[CH]CC=C + [H]", "bond_dissociation_enthalpy_kj_per_mol": 416}
{"substituent": "oxiranyl", "molecule": "C=CCCCCC1CO1", "product": "C=CC[CH]CCC1CO1 + [H]", "bond_dissociation_enthalpy_kj_per_mol": 415}
{"substituent": "tert-butyl", "molecule": "C=CCCCCC(C)(C)C", "product": "C=CC[CH]CCC(C)(C)C + [H]", "bond_dissociation_enthalpy_kj_per_mol": 415}
{"substituent": "trifluoromethoxy", "molecule": "C=CCCCCOC(F)(F)F", "product": "C=CC[CH]CCOC(F)(F)F + [H]", "bond_dissociation_enthalpy_kj_per_mol": 417}
{"substituent": "cyclopropyl", "molecule": "C=CCCCCC1CC1", "product": "C=CC[CH]CCC1CC1 + [H]", "bond_dissociation_enthalpy_kj_per_mol": 415}
{"substituent": "carbamoyl", "molecule": "C=CCCCCC(N)=O", "product": "C=CC[CH]CCC(N)=O + [H]", "bond_dissociation_enthalpy_kj_per_mol": 417}
{"substituent": "methyl", "molecule": "C=CCCCCC", "product": "C=CC[CH]CCC + [H]", "bond_dissociation_enthalpy_kj_per_mol": 415}
{"substituent": "H", "molecule": "C=CCCCC", "product": "C=CC[CH]CC + [H]", "bond_dissociation_enthalpy_kj_per_mol": 415}
{"substituent": "trifluoromethyl", "molecule": "C=CCCCCC(F)(F)F", "product": "C=CC[CH]CCC(F)(F)F + [H]", "bond_dissociation_enthalpy_kj_per_mol": 417}
{"substituent": "bromo", "molecule": "C=CCCCCBr", "product": "C=CC[CH]CCBr + [H]", "bond_dissociation_enthalpy_kj_per_mol": 416}
{"substituent": "carboxymethyl", "molecule": "C=CCCCCCC(=O)O", "product": "C=CC[CH]CCCC(=O)O + [H]", "bond_dissociation_enthalpy_kj_per_mol": 416}
{"substituent": "methylthio", "molecule": "C=CCCCCSC", "product": "C=CC[CH]CCSC + [H]", "bond_dissociation_enthalpy_kj_per_mol": 414}
{"substituent": "acetoxy", "molecule": "C=CCCCCOC(C)=O", "product": "C=CC[CH]CCOC(C)=O + [H]", "bond_dissociation_enthalpy_kj_per_mol": 417}
{"substituent": "methylsulfonyl", "molecule": "C=CCCCCS(C)(=O)=O", "product": "C=CC[CH]CCS(C)(=O)=O + [H]", "bond_dissociation_enthalpy_kj_per_mol": 416}
{"substituent": "isopropyl", "molecule": "C=CCCCCC(C)C", "product": "C=CC[CH]CCC(C)C + [H]", "bond_dissociation_enthalpy_kj_per_mol": 415}